Calculated positions (Å), a relaxed molecule. Atoms in the order of the SMILES, hydrogens last

atom x y z
N1 2.213 -4.606 -1.846
C2 1.723 -3.613 -1.510
C3 1.117 -2.381 -1.093
C4 0.502 -1.556 -2.034
C5 -0.076 -0.362 -1.625
C6 -0.048 0.021 -0.286
C7 -0.710 1.302 0.161
C8 -1.977 1.016 0.970
O9 -2.627 2.198 1.374
C10 0.251 2.129 0.983
O11 0.158 2.321 2.171
O12 1.246 2.634 0.240
C13 0.567 -0.815 0.648
C14 1.150 -2.009 0.253
H15 0.482 -1.849 -3.073
H16 -0.548 0.281 -2.355
H17 -0.975 1.894 -0.716
H18 -1.723 0.388 1.828
H19 -2.673 0.466 0.341
H20 -2.089 2.587 2.069
H21 1.816 3.134 0.837
H22 0.599 -0.526 1.691
H23 1.631 -2.653 0.974

Bonds of each atom but hydrogen, with their lengths:
N1: C2 1.157
C2: N1 1.157, C3 1.435
C3: C2 1.435, C4 1.394, C14 1.397
C4: C3 1.394, C5 1.388, H15 1.080
C5: C4 1.388, C6 1.393, H16 1.081
C6: C5 1.393, C7 1.510, C13 1.396
C7: C6 1.510, C8 1.530, C10 1.511, H17 1.091
C8: C7 1.530, O9 1.408, H18 1.093, H19 1.087
O9: C8 1.408, H20 0.961
C10: C7 1.511, O11 1.207, O12 1.341
O11: C10 1.207
O12: C10 1.341, H21 0.965
C13: C6 1.396, C14 1.386, H22 1.083
C14: C3 1.397, C13 1.386, H23 1.080

Double bond: C10=O11
Triple bond: N1#C2
Aromatic bonds: C3:C4, C3:C14, C4:C5, C5:C6, C6:C13, C13:C14

SMILES: N#Cc1ccc([C@@H](CO)C(=O)O)cc1